**Calculated conformers (gas phase, atoms numbered as in the SMILES, hydrogens last, machine-learned potential, ±0.1 kcal/mol)**

**O[C@@H]([C@@H]1S[C@@H]1C(F)F)[C@@H]1CCCN1**

conformer: shape | relative energy (kcal/mol)
1: H14-O1-C2-C3 -80°; O1-C2-C3-S4 -76°; S4-C5-C6-F7 85°; O1-C2-C9-C10 63°; hydrogen bond O1-H···N13 2.16 Å | 0.00
2: H14-O1-C2-C3 -41°; O1-C2-C3-S4 29°; S4-C5-C6-F7 -160°; O1-C2-C9-C10 -69° | 0.35
3: H14-O1-C2-C3 56°; O1-C2-C3-S4 -72°; S4-C5-C6-F7 -157°; O1-C2-C9-C10 63° | 1.23
4: H14-O1-C2-C3 -151°; O1-C2-C3-S4 47°; S4-C5-C6-F7 -156°; O1-C2-C9-C10 175°; hydrogen bond O1-H···N13 2.20 Å | 1.82
5: H14-O1-C2-C3 62°; O1-C2-C3-S4 -74°; S4-C5-C6-F7 -36°; O1-C2-C9-C10 -66° | 2.39

**O[C@@H]([C@@H]1S[C@@H]1C(F)F)[C@H]1CCCN1**

1: H14-O1-C2-C3 -163°; O1-C2-C3-S4 -77°; S4-C5-C6-F7 -159°; O1-C2-C9-C10 -60°; hydrogen bond O1-H···N13 2.18 Å | 0.00
2: H14-O1-C2-C3 -66°; O1-C2-C3-S4 36°; S4-C5-C6-F7 -156°; O1-C2-C9-C10 -172° | 0.49
3: H14-O1-C2-C3 -41°; O1-C2-C3-S4 30°; S4-C5-C6-F7 87°; O1-C2-C9-C10 53° | 1.32
4: H14-O1-C2-C3 -164°; O1-C2-C3-S4 -87°; S4-C5-C6-F7 -50°; O1-C2-C9-C10 -59°; hydrogen bond O1-H···N13 2.20 Å | 1.69
5: H14-O1-C2-C3 -84°; O1-C2-C3-S4 37°; S4-C5-C6-F7 -156°; O1-C2-C9-C10 179°; hydrogen bond O1-H···N13 2.28 Å | 2.27

**O[C@@H]([C@H]1S[C@@H]1C(F)F)[C@@H]1CCCN1**

1: H14-O1-C2-C3 46°; O1-C2-C3-S4 -41°; S4-C5-C6-F7 -43°; O1-C2-C9-C10 63° | 0.00
2: H14-O1-C2-C3 -93°; O1-C2-C3-S4 94°; S4-C5-C6-F7 -170°; O1-C2-C9-C10 71°; hydrogen bond O1-H···N13 2.04 Å | 0.77
3: H14-O1-C2-C3 -152°; O1-C2-C3-S4 -153°; S4-C5-C6-F7 80°; O1-C2-C9-C10 175°; hydrogen bond O1-H···N13 2.21 Å | 1.12
4: H14-O1-C2-C3 50°; O1-C2-C3-S4 -40°; S4-C5-C6-F7 -50°; O1-C2-C9-C10 172° | 1.22
5: H14-O1-C2-C3 45°; O1-C2-C3-S4 -39°; S4-C5-C6-F7 -170°; O1-C2-C9-C10 67° | 1.57